Dissociation curves (computed, isolated molecules, molecules kept rigid in the shapes that they have in contact, zero with the same shapes far apart, ±0.004 eV)

CC(=S)C(=O)O and c1cc[nH]c1, H···C

distance (Å)  interaction energy (eV)
1.81          -0.203
2.01          -0.333
2.21          -0.362
2.41          -0.345
2.61          -0.309
2.91          -0.247
3.21          -0.192
3.71          -0.124
4.21          -0.081
5.21          -0.037
6.21          -0.019
8.21          -0.007

CC#CCC=O and c1cc[nH]c1, O···H

distance (Å)  interaction energy (eV)
1.69          -0.117
1.89          -0.251
2.09          -0.280
2.29          -0.264
2.49          -0.232
2.79          -0.180
3.09          -0.136
3.59          -0.085
4.09          -0.055
5.09          -0.026
6.09          -0.014
8.09          -0.006

COCC(=N)[SiH3] and CN, H···N

distance (Å)  interaction energy (eV)
1.75          -0.096
1.95          -0.197
2.15          -0.219
2.35          -0.207
2.55          -0.181
2.85          -0.139
3.15          -0.104
3.65          -0.062
4.15          -0.038
5.15          -0.016
6.15          -0.007
8.15          -0.002

[SiH3]c1ccn[nH]1 and FC(F)F, N···C

distance (Å)  interaction energy (eV)
2.81          -0.079
3.01          -0.222
3.21          -0.253
3.41          -0.237
3.61          -0.205
3.91          -0.156
4.21          -0.116
4.71          -0.072
5.21          -0.046
6.21          -0.021
7.21          -0.011
9.21          -0.004

ClC/C=C/CCl and O, Cl···H

distance (Å)  interaction energy (eV)
2.17          -0.106
2.37          -0.192
2.57          -0.211
2.77          -0.201
2.97          -0.180
3.27          -0.144
3.57          -0.112
4.07          -0.073
4.57          -0.049
5.57          -0.024
6.57          -0.014
8.57          -0.006

N/N=C/[SiH3] and CC#N, H···N

distance (Å)  interaction energy (eV)
1.84          -0.101
2.04          -0.176
2.24          -0.192
2.44          -0.183
2.64          -0.164
2.94          -0.133
3.24          -0.106
3.74          -0.073
4.24          -0.052
5.24          -0.029
6.24          -0.018
8.24          -0.009